**Proton affinities of Fc1cnccn1, computed (isolated molecules, 298.15 K, machine-learned potential, ±1.8 kJ/mol)**

| ion formed | atom | proton affinity (kJ/mol) |
| --- | --- | --- |
| Fc1c[nH+]ccn1 | N | 848.6 |
| Fc1cncc[nH+]1 | N | 830.0 |